**Enthalpies of isomers (calculated, gas phase, 298.15 K, ±0.3 kcal/mol)**

C12H11NO2

isomer                      enthalpy above the lowest of these (kcal/mol)
COC(=O)C/C=C\c1cccc(C#N)c1  1.2
COC(=O)C/C=C/c1cccc(C#N)c1  0.0

C13H13F3

isomer                         enthalpy above the lowest of these (kcal/mol)
FC(F)(F)c1ccc(C/C=C/C2CC2)cc1  0.3
FC(F)(F)c1ccc(C/C=C\C2CC2)cc1  0.0

C4H8BNO2

isomer               enthalpy above the lowest of these (kcal/mol)
CC[C@@H](C#N)B(O)O   0.0
O=[N+]([O-])CBC1CC1  157.2
N#CCCCB(O)O          2.3

C17H18

isomer                               enthalpy above the lowest of these (kcal/mol)
c1ccc(C[C@@H]2CC[C@@H]2c2ccccc2)cc1  1.8
c1ccc(C[C@@H]2CC[C@H]2c2ccccc2)cc1   0.0

C13H18O2

isomer                            enthalpy above the lowest of these (kcal/mol)
C=CCC[C@@H](O)[C@H](O)Cc1ccccc1   0.0
C=CCC[C@@H](O)[C@@H](O)Cc1ccccc1  0.5

C8H16N2

isomer                      enthalpy above the lowest of these (kcal/mol)
CN(C)[C@@H]1N[C@H]1C1CCC1   0.0
CN(C)[C@@H]1N[C@@H]1C1CCC1  0.9